Calculated positions (Å), displacements from the relaxed shape (Å), forces (eV/Å, ±0.009) and work on the way back, half of force times distance (eV), distorted molecules. Atoms in the order of the SMILES, hydrogens last

**C/N=C(/CC#N)CC=O**

atom x y z dx dy dz Fx Fy Fz work
C1 1.053 -0.216 -2.136 0.028 -0.026 -0.006 -1.845 0.894 -1.003 0.034
N2 -0.243 -0.447 -1.501 0.021 -0.021 -0.008 0.161 -0.123 -0.883 -0.007
C3 -0.338 -0.292 -0.263 0.025 -0.017 -0.025 -0.759 0.358 1.449 0.031
C4 -1.749 -0.431 0.339 -0.008 0.008 -0.027 1.069 0.081 2.002 0.031
C5 -1.738 -1.351 1.528 -0.003 -0.001 0.016 -0.078 1.266 -2.285 0.019
N6 -1.679 -2.087 2.401 0.000 -0.028 -0.022 0.083 -0.907 1.279 0.001
C7 0.766 0.096 0.706 0.024 -0.021 -0.003 -1.105 -0.173 0.086 0.012
C8 0.707 1.538 1.078 0.013 -0.042 -0.006 -1.160 1.743 -0.269 0.043
O9 -0.170 2.316 0.710 -0.018 -0.032 0.011 0.889 -1.095 0.262 -0.011
H10 1.386 0.784 -1.948 -0.014 -0.029 -0.028 0.428 0.552 0.363 0.016
H11 0.904 -0.266 -3.211 -0.002 0.028 -0.008 0.061 -0.226 -0.006 0.003
H12 1.750 -0.929 -1.846 -0.019 -0.012 -0.047 1.390 -1.222 0.548 0.019
H13 -2.128 0.524 0.743 -0.032 -0.012 0.039 0.347 -0.141 -0.465 0.014
H14 -2.406 -0.788 -0.403 0.007 0.021 0.000 -0.739 -0.462 -0.799 0.007
H15 1.724 -0.125 0.314 -0.005 -0.034 0.021 1.046 -0.181 -0.429 0.004
H16 0.677 -0.483 1.627 0.002 -0.027 -0.011 -0.026 -0.040 0.085 0.000
H17 1.485 1.948 1.735 -0.015 0.032 -0.022 0.241 -0.324 0.066 0.008

Sum of the work: 0.225 eV. Energy above the relaxed shape: 0.223 eV

**Cc1ccc(/C=N\O)cc1**

atom x y z dx dy dz Fx Fy Fz work
C1 1.250 2.702 1.342 0.021 0.093 0.027 0.744 -4.564 -1.772 0.228
C2 0.619 1.364 0.539 0.009 -0.068 -0.077 2.422 4.902 3.364 0.285
C3 0.554 0.189 1.184 0.011 0.006 -0.048 1.641 -1.443 5.463 0.126
C4 -0.025 -0.896 0.689 -0.023 0.025 0.101 -1.271 -3.175 -4.114 0.233
C5 -0.481 -0.775 -0.695 0.025 0.022 0.017 -0.703 -0.185 1.205 0.001
C6 -1.123 -1.811 -1.457 -0.012 0.057 0.051 -0.125 -3.558 0.362 0.091
N7 -1.364 -3.098 -1.239 -0.039 0.014 0.043 0.099 1.964 -0.723 0.004
O8 -1.054 -3.536 0.030 -0.163 -0.006 0.049 0.802 3.697 0.800 0.057
C9 -0.466 0.439 -1.338 -0.025 -0.021 -0.009 0.524 1.821 -0.476 0.024
C10 0.136 1.540 -0.670 0.030 -0.014 0.008 -1.730 1.045 -4.053 0.049
H11 0.689 3.525 1.055 0.006 -0.001 -0.042 -0.999 1.569 -0.107 0.002
H12 2.295 2.790 1.002 0.035 0.038 0.014 -0.439 0.158 0.170 0.003
H13 1.248 2.417 2.377 0.008 -0.046 -0.016 -0.182 0.449 0.496 0.015
H14 0.959 0.068 2.270 0.036 -0.002 0.031 -0.577 0.590 -1.986 0.042
H15 -0.072 -1.968 0.999 -0.031 -0.098 -0.094 0.208 1.537 0.686 0.111
H16 -1.360 -1.627 -2.482 0.097 -0.046 0.012 -0.222 0.489 -0.450 0.025
H17 -1.162 -4.431 -0.005 -0.035 0.029 0.025 -0.582 -3.500 -0.316 0.045
H18 -0.895 0.601 -2.356 -0.065 0.025 -0.024 0.424 -0.424 0.995 0.031
H19 0.156 2.565 -1.143 0.017 0.051 0.034 -0.034 -1.371 0.455 0.028

Sum of the work: 1.399 eV. Energy above the relaxed shape: 1.465 eV

**C#C[C@@H]1C=CCC[C@@H]1F**

atom x y z dx dy dz Fx Fy Fz work
C1 -2.477 1.035 1.501 0.000 0.000 0.000 0.142 0.005 -0.031 0.000
C2 -1.318 1.007 1.174 0.000 0.000 0.000 -0.134 0.025 -0.107 0.000
C3 0.083 0.980 0.744 0.000 0.000 0.000 0.051 -2.428 3.070 0.000
C4 0.242 1.016 -0.644 0.046 -0.311 0.080 -2.720 14.579 2.035 2.248
C5 0.447 0.418 -1.668 0.000 0.000 0.000 1.819 -7.147 -6.276 0.000
C6 0.637 -1.045 -1.392 0.000 0.000 0.000 0.310 -1.225 -0.930 0.000
C7 0.209 -1.417 0.025 0.000 0.000 0.000 0.005 -0.005 -0.073 0.000
C8 0.732 -0.379 0.988 0.000 0.000 0.000 -0.005 -0.486 1.310 0.000
F9 0.502 -0.778 2.296 0.000 0.000 0.000 0.106 -0.269 0.167 0.000
H10 -3.496 1.059 1.798 0.000 0.000 0.000 -0.008 0.000 0.013 0.000
H11 0.626 1.726 1.331 0.000 0.000 0.000 0.065 0.103 -0.522 0.000
H12 0.045 2.364 -0.990 0.000 0.000 0.000 0.480 -3.336 0.954 0.000
H13 0.521 0.745 -2.698 0.000 0.000 0.000 -0.091 0.363 0.364 0.000
H14 0.076 -1.631 -2.120 0.000 0.000 0.000 -0.001 -0.164 0.017 0.000
H15 1.690 -1.302 -1.546 0.000 0.000 0.000 -0.002 -0.086 0.011 0.000
H16 -0.879 -1.442 0.101 0.000 0.000 0.000 -0.020 0.000 0.001 0.000
H17 0.591 -2.397 0.305 0.000 0.000 0.000 0.002 0.040 0.006 0.000
H18 1.813 -0.270 0.875 0.000 0.000 0.000 0.002 0.031 -0.009 0.000

Sum of the work: 2.248 eV. Energy above the relaxed shape: 2.660 eV

**CCCC(=S)Cc1ccccc1**

atom x y z dx dy dz Fx Fy Fz work
C1 0.085 -2.052 -1.113 -0.068 -0.074 0.062 3.333 4.207 0.688 0.248
C2 -1.401 -1.870 -1.319 -0.035 0.071 -0.054 -0.182 -3.422 8.846 0.357
C3 -2.107 -0.695 -0.742 -0.154 -0.029 -0.076 4.664 3.707 2.021 0.490
C4 -1.604 -0.512 0.782 0.151 -0.005 -0.040 -4.499 -2.656 1.359 0.360
S5 -2.112 -1.722 1.881 -0.157 0.001 0.001 1.227 1.436 -1.293 0.096
C6 -1.273 0.840 1.306 0.069 -0.034 0.034 -1.678 1.323 -2.705 0.126
C7 0.110 1.117 1.019 0.015 -0.003 0.152 -3.302 4.728 -7.058 0.568
C8 1.029 0.444 1.582 -0.095 -0.012 0.046 8.945 -0.730 1.550 0.385
C9 2.449 0.652 1.307 0.004 0.020 0.159 -3.536 1.216 -4.193 0.328
C10 2.704 1.391 0.048 -0.051 -0.079 -0.033 8.187 -5.991 8.440 0.111
C11 1.784 1.898 -0.567 0.046 -0.238 0.023 -10.759 6.777 -5.288 1.115
C12 0.400 1.913 -0.189 -0.014 -0.047 0.007 1.326 -1.846 2.271 -0.042
H13 0.745 -1.034 -1.667 0.150 0.074 -0.004 -1.974 -2.531 1.656 0.245
H14 0.528 -2.857 -1.727 -0.022 0.016 -0.077 -0.482 -0.030 0.924 0.031
H15 0.445 -1.964 0.052 -0.037 0.011 0.188 -0.836 -0.716 -3.060 0.276
H16 -1.551 -1.983 -2.235 0.125 0.013 0.076 -1.813 -0.976 -7.846 0.418
H17 -1.869 -2.862 -0.710 -0.074 -0.059 0.046 0.870 2.277 -1.772 0.140
H18 -1.335 0.232 -1.037 0.196 0.028 0.136 -2.835 -1.491 -0.722 0.348
H19 -3.226 -0.574 -0.799 -0.193 0.068 0.038 1.514 -0.038 -0.217 0.152
H20 -1.442 1.009 2.293 0.017 0.052 -0.057 -0.798 -0.383 3.037 0.103
H21 -1.902 1.634 0.789 0.082 0.021 0.003 0.475 -1.088 0.273 -0.008
H22 0.887 -0.075 2.432 0.007 0.130 0.074 -1.040 -2.067 2.639 0.040
H23 3.192 0.104 1.763 -0.042 -0.009 0.088 1.392 -0.854 1.171 -0.026
H24 3.715 1.574 -0.246 -0.069 -0.030 -0.024 0.573 -0.100 -0.029 0.018
H25 1.901 2.719 -1.240 -0.068 -0.073 0.177 0.880 -0.156 -1.238 0.134
H26 -0.323 2.541 -0.736 0.053 0.055 -0.019 0.349 -0.600 0.547 0.012

Sum of the work: 6.025 eV. Energy above the relaxed shape: 6.015 eV

**O=CC(=O)/C=C/[C@@H](O)[SiH3]**

atom x y z dx dy dz Fx Fy Fz work
O1 2.716 -1.840 1.940 -0.033 0.043 0.021 -0.992 -2.715 1.551 0.026
C2 3.159 -0.900 1.410 0.015 -0.025 0.020 0.295 3.083 -2.024 0.057
C3 2.308 -0.024 0.438 0.018 0.002 -0.020 -0.556 -0.488 0.574 0.011
O4 2.802 0.985 -0.024 -0.006 0.017 -0.006 -0.031 -0.269 0.026 0.002
C5 0.888 -0.478 0.234 -0.027 -0.005 0.028 1.543 2.376 -1.434 0.047
C6 0.144 0.245 -0.623 0.007 0.022 0.009 -0.750 -1.043 0.318 0.013
C7 -1.273 -0.102 -0.941 -0.003 -0.001 0.011 -0.130 0.226 -1.044 0.006
O8 -1.595 -1.391 -0.418 0.009 -0.020 -0.021 2.281 0.719 0.537 0.003
Si9 -2.418 1.272 -0.219 -0.005 0.026 0.023 0.036 -0.689 -0.112 0.010
H10 4.158 -0.486 1.564 -0.004 -0.006 0.030 0.467 -0.029 0.105 -0.001
H11 0.546 -1.346 0.680 -0.023 0.022 -0.019 -0.558 -1.479 0.850 0.018
H12 0.532 1.122 -1.106 -0.016 0.011 -0.002 0.286 0.268 -0.057 0.001
H13 -1.410 -0.117 -2.075 -0.033 -0.009 -0.030 0.255 0.172 1.180 0.023
H14 -2.479 -1.566 -0.605 0.038 0.003 0.009 -2.215 -0.464 -0.454 0.045
H15 -2.188 1.338 1.241 0.011 0.001 0.029 -0.083 0.060 -0.144 0.003
H16 -2.140 2.548 -0.887 0.000 0.007 0.006 0.033 0.137 -0.007 0.000
H17 -3.804 0.828 -0.534 -0.001 -0.002 -0.011 0.120 0.135 0.133 0.001

Sum of the work: 0.262 eV. Energy above the relaxed shape: 0.263 eV

**CC(=O)C(=C=O)CCC#N**

atom x y z dx dy dz Fx Fy Fz work
C1 0.414 2.281 -1.112 -0.041 -0.009 0.018 2.588 1.432 -3.569 0.092
C2 -0.181 0.969 -0.961 0.045 0.013 0.019 -2.490 -1.833 0.072 0.067
O3 -0.719 0.326 -1.863 -0.054 -0.013 0.070 0.835 0.524 -0.326 0.037
C4 -0.361 0.419 0.370 0.002 0.033 0.001 0.684 0.643 -0.033 -0.011
C5 0.151 1.106 1.379 -0.006 0.070 -0.023 -3.127 -4.547 -6.105 0.080
O6 0.587 1.610 2.235 -0.012 -0.012 -0.057 3.483 4.509 6.973 0.247
C7 -0.968 -0.901 0.565 0.060 0.052 0.023 -3.919 -1.545 -0.421 0.163
C8 -0.175 -2.070 -0.035 -0.030 0.032 -0.073 2.837 1.967 4.532 0.177
C9 1.129 -2.125 0.820 0.029 0.053 0.019 -4.423 -0.096 -3.629 0.101
N10 2.067 -2.152 1.443 -0.003 0.041 0.013 3.133 -0.019 2.205 -0.009
H11 0.513 2.480 -2.310 -0.001 -0.065 -0.127 -0.475 -0.223 2.992 0.183
H12 -0.137 3.079 -0.620 -0.030 0.018 -0.020 0.010 -0.053 -0.042 0.000
H13 1.485 2.260 -0.765 0.027 0.003 -0.061 -1.019 0.184 -0.027 0.013
H14 -1.978 -0.960 -0.048 -0.034 -0.011 -0.002 1.779 0.530 1.114 0.034
H15 -1.328 -1.105 1.637 -0.035 0.015 0.053 0.998 0.279 -1.459 0.054
H16 0.073 -1.934 -1.018 -0.018 0.011 -0.005 0.479 0.387 -2.401 -0.004
H17 -0.628 -2.968 0.159 0.042 0.084 0.031 -1.372 -2.138 0.126 0.117

Sum of the work: 1.339 eV. Energy above the relaxed shape: 1.365 eV